Calculated electron affinities of radicals (gas phase, 298.15 K, from a machine-learned potential, ±0.03 eV)

radical: anion, electron affinity (eV)
C=CC(c1nc([NH])ns1)n1ccc([Si](C)(C)C[N+](=O)[O-])n1: C=CC(c1nc([NH-])ns1)n1ccc([Si](C)(C)C[N+](=O)[O-])n1, 2.667